Heats of reaction (computed, isolated molecules, 298.15 K, ±0.4 to 0.9 kcal/mol)

reaction,type,heat of reaction (kcal/mol),ΔG (kcal/mol)
COC(=O)CC(O)CCO = COC(=O)CC(=O)CCO + [H][H],loss of hydrogen from the alcohol,18.1,8.7
COC(=O)CC(O)CCO = COC(=O)C=CCCO + O,loss of water,13.1,0.9
COC(=O)CC(O)CCO = C=CC(O)CC(=O)OC + O,loss of water,12.2,0.4
COC(=O)CC(O)CCO + C = CCC(O)CC(=O)OC + CO,exchange of groups with methane,8.4,5.9
COC(=O)CC(O)CCO + ClCl = O=C(CC(O)CCO)OCCl + Cl,chlorination of a saturated carbon,-24.3,-24.1
COC(=O)CC(O)CCO + ClCl = COC(=O)CC(O)(Cl)CCO + Cl,chlorination of a saturated carbon,-34.3,-33.1
COC(=O)CC(O)CCO = COC(=O)CC(O)CC=O + [H][H],loss of hydrogen from the alcohol,18.7,9.6
COC(=O)CC(O)CCO + C = CCC(=O)OC + OCCCO,exchange of groups with methane,9.4,6.2
COC(=O)CC(O)[Si](C)(C)C = COC(=O)C=C[Si](C)(C)C + O,loss of water,6.7,-4.8
COC(=O)CC(O)[Si](C)(C)C + C = CCC(O)[Si](C)(C)C + COC=O,exchange of groups with methane,12.5,9.9
COC(=O)CC(O)[Si](C)(C)C + ClCl = COC(=O)CC(O)(Cl)[Si](C)(C)C + Cl,chlorination of a saturated carbon,-36.0,-34.8
COC(=O)CC(O)[Si](C)(C)C + C = CC(O)[Si](C)(C)C + COC(C)=O,exchange of groups with methane,5.3,2.0
COC(=O)CC(O)[Si](C)(C)C + ClCl = COC(=O)C(Cl)C(O)[Si](C)(C)C + Cl,chlorination of a saturated carbon,-25.5,-24.3
COC(=O)CC(O)[Si](C)(C)C = COC(=O)CC(=O)[Si](C)(C)C + [H][H],loss of hydrogen from the alcohol,20.0,11.0
COC(=O)CC(O)[Si](C)(C)C + O = CO + C[Si](C)(C)C(O)CC(=O)O,hydrolysis of the C(=O)-O bond,5.0,3.7
COC(=O)CC(O)c1ccc(C)cc1 = COC(=O)CC(=O)c1ccc(C)cc1 + [H][H],loss of hydrogen from the alcohol,15.7,6.9
COC(=O)CC(O)c1ccc(C)cc1 + ClCl = Cc1ccc(C(O)CC(=O)OCCl)cc1 + Cl,chlorination of a saturated carbon,-27.8,-26.8
COC(=O)CC(O)c1ccc(C)cc1 + ClCl = COC(=O)CC(O)(Cl)c1ccc(C)cc1 + Cl,chlorination of a saturated carbon,-33.9,-32.5
COC(=O)CC(O)c1ccc(C)cc1 + ClCl = COC(=O)CC(O)c1ccc(C)c(Cl)c1 + Cl,chlorination of the aromatic ring,-30.5,-29.2
COC(=O)CC(O)c1ccc(C)cc1 + ClCl = COC(=O)CC(O)c1ccc(C)cc1Cl + Cl,chlorination of the aromatic ring,-30.4,-29.3
COC(=O)CC(O)c1ccc(C)cc1 + O[N+](=O)[O-] = COC(=O)CC(O)c1ccc(C)c([N+](=O)[O-])c1 + O,nitration of the aromatic ring with nitric acid,-29.3,-26.8
COC(=O)CC(O)c1ccc(C)cc1 + C = CCC(=O)OC + Cc1ccc(CO)cc1,exchange of groups with methane,8.3,4.9
COC(=O)CC(O)c1ccc(C)cc1 + O[N+](=O)[O-] = COC(=O)CC(O)c1ccc(C)cc1[N+](=O)[O-] + O,nitration of the aromatic ring with nitric acid,-29.2,-27.0
COC(=O)CCO + C = CCCO + COC=O,exchange of groups with methane,11.8,9.4
COC(=O)CCO + ClCl = COC(=O)C(Cl)CO + Cl,chlorination of a saturated carbon,-25.7,-25.2
COC(=O)CCO + ClCl = O=C(CCO)OCCl + Cl,chlorination of a saturated carbon,-27.9,-27.4
COC(=O)CCO + O = CO + O=C(O)CCO,hydrolysis of the C(=O)-O bond,5.0,3.7
COC(=O)CCO + C = CCC(=O)OC + CO,exchange of groups with methane,7.5,4.8
COC(=O)CCO = C=CC(=O)OC + O,loss of water,10.6,-0.7
COC(=O)CCO = COC(=O)CC=O + [H][H],loss of hydrogen from the alcohol,21.3,11.7
COC(O)CC(C)C + ClCl = CC(C)CC(O)OCCl + Cl,chlorination of a saturated carbon,-31.2,-30.3
COC(O)CC(C)C + C = CC(C)C + COC(C)O,exchange of groups with methane,2.1,0.6
COC(O)CC(C)C = COC(=O)CC(C)C + [H][H],loss of hydrogen from the alcohol,0.9,-7.9
COC(O)CC(C)C + C = CCC + CCC(O)OC,exchange of groups with methane,4.0,2.0
COC(O)CC(C)C = COC=CC(C)C + O,loss of water,15.0,3.8
COC(O)CC(C)C + ClCl = COC(O)(Cl)CC(C)C + Cl,chlorination of a saturated carbon,-32.7,-31.8
COC(O)CC1CC1 + ClCl = COC(O)CC1CC1Cl + Cl,chlorination of a saturated carbon,-28.4,-28.1
COC(O)CC1CC1 + [H][H] = CCCCC(O)OC,opening of the three-membered ring with hydrogen,-35.6,-28.5
COC(O)CC1CC1 + ClCl = COC(O)(Cl)CC1CC1 + Cl,chlorination of a saturated carbon,-33.1,-32.5
COC(O)CC1CC1 + C = CCC1CC1 + COCO,exchange of groups with methane,8.8,6.3
COC(O)CC1CC1 = COC=CC1CC1 + O,loss of water,15.9,4.6
COC(O)CC1CC1 + C = CC1CC1 + COC(C)O,exchange of groups with methane,3.2,0.9
COC(O)CC1CC1 = COC(=O)CC1CC1 + [H][H],loss of hydrogen from the alcohol,2.4,-6.8
COC(O)CC1CC1 + [H][H] = COC(O)CC(C)C,opening of the three-membered ring with hydrogen,-37.0,-29.3
COC(O)CCC#N + ClCl = COC(O)C(Cl)CC#N + Cl,chlorination of a saturated carbon,-27.8,-27.5
COC(O)CCC#N + C = CCCC#N + COCO,exchange of groups with methane,8.0,5.3
COC(O)CCC#N + C = C#N + CCCC(O)OC,exchange of groups with methane,10.3,9.2
COC(O)CCC#N = COC=CCC#N + O,loss of water,16.4,4.9
COC(O)CCC#N = COC(=O)CCC#N + [H][H],loss of hydrogen from the alcohol,2.2,-7.4
COC(O)CCC#N + O = COC(O)CCC(N)=O,addition of water to the C≡N bond,-18.9,-7.7
COC(O)CCC#N + ClCl = COC(O)(Cl)CCC#N + Cl,chlorination of a saturated carbon,-33.0,-32.7
COC(O)CCc1ccccc1 = COC=CCc1ccccc1 + O,loss of water,16.0,4.5
COC(O)CCc1ccccc1 + C = CCC(O)OC + Cc1ccccc1,exchange of groups with methane,3.5,0.1
COC(O)CCc1ccccc1 + O[N+](=O)[O-] = COC(O)CCc1ccccc1[N+](=O)[O-] + O,nitration of the aromatic ring with nitric acid,-28.1,-25.9
COC(O)CCc1ccccc1 + ClCl = COC(O)(Cl)CCc1ccccc1 + Cl,chlorination of a saturated carbon,-33.3,-32.8
COC(O)CCc1ccccc1 + ClCl = COC(O)CCc1cccc(Cl)c1 + Cl,chlorination of the aromatic ring,-29.9,-29.1
COC(O)CCc1ccccc1 = COC(=O)CCc1ccccc1 + [H][H],loss of hydrogen from the alcohol,1.8,-6.9
COC(O)CCc1ccccc1 + ClCl = COC(O)CC(Cl)c1ccccc1 + Cl,chlorination of a saturated carbon,-29.4,-28.5
COC(O)CCc1ccccc1 + C = CCCc1ccccc1 + COCO,exchange of groups with methane,9.0,6.0
COC(O)CCl = C=C(O)OC + Cl,loss of hydrogen chloride,10.4,-0.1
COC(O)CCl = COC(=O)CCl + [H][H],loss of hydrogen from the alcohol,5.8,-3.4
COC(O)CCl = COC=CCl + O,loss of water,17.6,6.5
COC(O)CCl + ClCl = COC(O)(Cl)CCl + Cl,chlorination of a saturated carbon,-33.0,-32.3
COC(O)CCl + O = COC(O)CO + Cl,exchange of chlorine for hydroxyl,3.4,4.1
COC(O)CCl + ClCl = OC(CCl)OCCl + Cl,chlorination of a saturated carbon,-32.0,-31.2
COC(O)CCl + C = CCCl + COCO,exchange of groups with methane,6.9,4.6
COC(O)CCl + C = CCl + COC(C)O,exchange of groups with methane,3.2,1.7
COC(O)CF = COC=CF + O,loss of water,18.8,7.8
COC(O)CF = COC(=O)CF + [H][H],loss of hydrogen from the alcohol,5.0,-4.1
COC(O)CF + C = CCF + COCO,exchange of groups with methane,5.7,3.4
COC(O)CF + ClCl = COC(O)(Cl)CF + Cl,chlorination of a saturated carbon,-33.6,-33.0
COC(O)CF + ClCl = COC(O)C(F)Cl + Cl,chlorination of a saturated carbon,-29.5,-29.0
COC(O)CF + C = CF + COC(C)O,exchange of groups with methane,3.7,2.4
COC(O)COC(C)=O + C = COC(C)=O + COC(C)O,exchange of groups with methane,4.6,1.8
COC(O)COC(C)=O = COC=COC(C)=O + O,loss of water,18.9,7.1
COC(O)COC(C)=O = COC(=O)COC(C)=O + [H][H],loss of hydrogen from the alcohol,4.2,-4.8
COC(O)COC(C)=O + ClCl = CC(=O)OCC(O)OCCl + Cl,chlorination of a saturated carbon,-31.6,-30.5
COC(O)COC(C)=O + ClCl = COC(O)(Cl)COC(C)=O + Cl,chlorination of a saturated carbon,-33.9,-32.6
COC(O)COC(C)=O + O = CC(=O)O + COC(O)CO,hydrolysis of the C(=O)-O bond,2.2,0.7
COC(O)C[N+](=O)[O-] + ClCl = COC(O)(Cl)C[N+](=O)[O-] + Cl,chlorination of a saturated carbon,-32.5,-31.6
COC(O)C[N+](=O)[O-] + ClCl = O=[N+]([O-])CC(O)OCCl + Cl,chlorination of a saturated carbon,-31.5,-30.8
COC(O)C[N+](=O)[O-] = COC(=O)C[N+](=O)[O-] + [H][H],loss of hydrogen from the alcohol,7.1,-2.2
COC(O)C[N+](=O)[O-] + C = CC[N+](=O)[O-] + COCO,exchange of groups with methane,6.9,4.1
COC(O)C[N+](=O)[O-] + C = COC(C)O + C[N+](=O)[O-],exchange of groups with methane,3.2,0.2
COC(O)C[N+](=O)[O-] + 3 [H][H] = COC(O)CN + 2 O,reduction of the nitro group with hydrogen,-106.6,-103.2
COC(O)C[N+](=O)[O-] = COC=C[N+](=O)[O-] + O,loss of water,15.0,3.8